Effects of one substituent (calculated, isolated molecules, 298.15 K, ±2 kJ/mol)

Bond dissociation enthalpy

substituent,molecule,product,bond dissociation enthalpy (kJ/mol)
acetyl,CC(=O)CNC(=O)C(N)N,CC(=O)CNC(=O)[CH]N + [NH2],306.9
cyclopropyl,NC(N)C(=O)NCC1CC1,[NH2] + N[CH]C(=O)NCC1CC1,311.6
benzyl,NC(N)C(=O)NCCc1ccccc1,[NH2] + N[CH]C(=O)NCCc1ccccc1,311.8
H,CNC(=O)C(N)N,CNC(=O)[CH]N + [NH2],312.0
acetamido,CC(=O)NCNC(=O)C(N)N,CC(=O)NCNC(=O)[CH]N + [NH2],319.9
hydroxymethyl,NC(N)C(=O)NCCO,[NH2] + N[CH]C(=O)NCCO,321.8
mercapto,NC(N)C(=O)NCS,[NH2] + N[CH]C(=O)NCS,323.8
methoxycarbonyl,COC(=O)CNC(=O)C(N)N,COC(=O)CNC(=O)[CH]N + [NH2],324.5
cyano,N#CCNC(=O)C(N)N,N#CCNC(=O)[CH]N + [NH2],325.1
trifluoromethyl,NC(N)C(=O)NCC(F)(F)F,[NH2] + N[CH]C(=O)NCC(F)(F)F,327.3
ethyl,CCCNC(=O)C(N)N,CCCNC(=O)[CH]N + [NH2],330.0
methoxy,COCNC(=O)C(N)N,COCNC(=O)[CH]N + [NH2],337.1

Hydrogenation of the C=C bond with [H][H]

substituent,molecule,product,reaction enthalpy (kJ/mol)
2-furyl,CC(=O)OC1=CC(c2ccco2)C1,CC(=O)OC1CC(c2ccco2)C1,-139.5
cyano,CC(=O)OC1=CC(C#N)C1,CC(=O)OC1CC(C#N)C1,-139.3
benzyl,CC(=O)OC1=CC(Cc2ccccc2)C1,CC(=O)OC1CC(Cc2ccccc2)C1,-137.5
4-methylphenyl,CC(=O)OC1=CC(c2ccc(C)cc2)C1,CC(=O)OC1CC(c2ccc(C)cc2)C1,-137.2
H,CC(=O)OC1=CCC1,CC(=O)OC1CCC1,-137.0
4-chlorophenyl,CC(=O)OC1=CC(c2ccc(Cl)cc2)C1,CC(=O)OC1CC(c2ccc(Cl)cc2)C1,-136.4
silyl,CC(=O)OC1=CC([SiH3])C1,CC(=O)OC1CC([SiH3])C1,-135.0

Proton affinity

substituent,molecule,product,proton affinity (kJ/mol)
trifluoromethyl,N=C(CC(F)(F)F)OCCF,N=C(CC(F)(F)F)[OH+]CCF,751.5
4-cyanophenyl,N#Cc1ccc(CC(=N)OCCF)cc1,N#Cc1ccc(CC(=N)[OH+]CCF)cc1,751.8
H,CC(=N)OCCF,CC(=N)[OH+]CCF,764.7
4-nitrophenyl,N=C(Cc1ccc([N+](=O)[O-])cc1)OCCF,N=C(Cc1ccc([N+](=O)[O-])cc1)[OH+]CCF,768.3
vinyl,C=CCC(=N)OCCF,C=CCC(=N)[OH+]CCF,782.3
phenoxy,N=C(COc1ccccc1)OCCF,N=C(COc1ccccc1)[OH+]CCF,788.1
tert-butyl,CC(C)(C)CC(=N)OCCF,CC(C)(C)CC(=N)[OH+]CCF,792.0
4-methylphenyl,Cc1ccc(CC(=N)OCCF)cc1,Cc1ccc(CC(=N)[OH+]CCF)cc1,805.6